## Isomers (calculated, isolated molecules, 298.15 K)

### C9H16BrN5S2 (±0.3 kcal/mol)

| isomer | enthalpy above the lowest of these (kcal/mol) |
| --- | --- |
| NC[C@H]1C[C@](Br)(C[C@@H](S)Cc2nnsn2)CN1 | 1.6 |
| NC[C@H]1C[C@@](Br)(C[C@H](S)Cc2nnsn2)CN1 | 1.8 |
| NC[C@H]1C[C@](Br)(C[C@H](S)Cc2nnsn2)CN1 | 0.7 |
| NC[C@H]1C[C@@](Br)(C[C@@H](S)Cc2nnsn2)CN1 | 0.0 |

### C17H28N2 (±0.3 kcal/mol)

| isomer | enthalpy above the lowest of these (kcal/mol) |
| --- | --- |
| c1c[nH]c(CCC[C@H]2CNCC[C@@H]3CCCC[C@@H]32)c1 | 4.0 |
| c1c[nH]c(CCC[C@H]2CNCC[C@@H]3CCCC[C@H]32)c1 | 0.0 |
| c1c[nH]c(CCC[C@H]2CNCC[C@H]3CCCC[C@@H]32)c1 | 2.4 |
| c1c[nH]c(CCC[C@H]2CNCC[C@H]3CCCC[C@H]32)c1 | 3.5 |

### C6H11NO4Si (±0.5 kcal/mol)

| isomer | enthalpy above the lowest of these (kcal/mol) |
| --- | --- |
| C[Si](C)(C)C(=O)CC(=O)[N+](=O)[O-] | 67.8 |
| CC(=O)NCC(=O)OC(=O)C[SiH3] | 0.0 |

### C7H9FO2 (±0.2 kcal/mol)

| isomer | enthalpy above the lowest of these (kcal/mol) |
| --- | --- |
| CC(=O)CC(=O)/C=C/CF | 0.0 |
| CC(=O)CC(=O)/C=C\CF | 1.2 |

### C4H4F3NO2 (±0.2 kcal/mol)

| isomer | enthalpy above the lowest of these (kcal/mol) |
| --- | --- |
| O=C1N[C@H](C(F)(F)F)[C@H]1O | 0.0 |
| O=C1N[C@H](C(F)(F)F)[C@@H]1O | 0.6 |

### C14H20N4O2S3 (±1 kcal/mol)

| isomer | enthalpy above the lowest of these (kcal/mol) |
| --- | --- |
| CC(C)(C)[C@H]1CSCN[C@H]1NS(=O)(=O)c1ccc2snnc2c1 | 0.0 |
| CN[C@H]1CC[C@H](Oc2ccns2)C[C@H]1S[C@@H](C)Oc1ncns1 | 2.6 |

### C7H8O4 (±0.2 kcal/mol)

| isomer | enthalpy above the lowest of these (kcal/mol) |
| --- | --- |
| COC(=O)/C=C\C=C/C(=O)O | 3.1 |
| COC(=O)/C=C\C=C\C(=O)O | 2.0 |
| COC(=O)/C=C/C=C\C(=O)O | 2.2 |
| COC(=O)/C=C/C=C/C(=O)O | 0.0 |

### C14H11N3O3 (±0.9 kcal/mol)

| isomer | enthalpy above the lowest of these (kcal/mol) |
| --- | --- |
| C[C@H](c1cccc(C(=O)O)c1)c1cnnc2conc12 | 71.3 |
| Cc1cocc1CC(=O)c1nnc(O)c2cccnc12 | 52.9 |
| N#CCC(=O)[C@H](Nc1nccc2ccccc12)C(=O)O | 6.9 |
| O=[N+]([O-])C[C@H](c1cnno1)c1cccc2ccccc12 | 115.1 |
| NC(=O)c1cccnc1C(=O)Nc1cccc(C=O)c1 | 0.0 |
| O=[N+]([O-])c1ccccc1CNc1ccc2ocnc2c1 | 87.8 |